A distorted molecule, calculated positions (Å) and forces (eV/Å, ±0.009). Atoms in the order of the SMILES, hydrogens last

**C#CC/C=C\[C@@H](O)[C@H]1CO1**

Energy above the relaxed shape: 0.53 eV

20
positions, forces
C -2.86 -1.23 -0.75 -1.41 -3.03 -1.29
C -2.39 -0.23 -0.33 0.78 1.63 0.60
C -1.77 0.98 0.16 -0.76 0.35 2.11
C -0.97 0.72 1.43 -0.73 0.17 0.12
C 0.34 0.59 1.53 0.48 -0.23 -1.90
C 1.28 0.59 0.37 0.99 1.64 -1.29
O 2.56 1.15 0.82 -2.57 -0.42 1.78
C 1.53 -0.75 -0.25 0.94 -0.21 4.29
C 0.90 -1.13 -1.42 -1.82 -2.86 -3.31
O 2.25 -0.75 -1.46 1.06 0.36 0.06
H -3.29 -2.15 -1.15 0.34 0.79 0.37
H -1.15 1.38 -0.59 0.79 0.65 -1.06
H -2.57 1.72 0.41 0.56 -0.45 -0.30
H -1.51 0.63 2.35 -0.37 0.00 -0.05
H 0.82 0.36 2.44 0.37 -0.13 1.31
H 0.94 1.23 -0.50 0.02 -0.38 0.97
H 3.11 1.08 0.08 1.67 -0.14 -1.95
H 1.80 -1.52 0.53 -0.02 0.58 -1.06
H 0.24 -0.47 -1.96 -0.29 0.09 0.08
H 0.76 -2.24 -1.68 -0.05 1.59 0.52

Bond to hydrogen, length, relaxed length, force on H away from its neighbour:
C1–H11 1.09 1.06 -0.94
C3–H12 1.05 1.09 1.47
C3–H13 1.12 1.09 -0.77
C4–H14 1.07 1.08 0.14
C5–H15 1.05 1.08 1.33
C6–H16 1.13 1.09 -0.97
O7–H17 0.92 0.96 2.56
C8–H18 1.13 1.08 -1.13
C9–H19 1.08 1.08 0.19
C9–H20 1.15 1.08 -1.65